Geometry and vibrations, computed (isolated molecules, Å, at the energy minimum):

**CCO[C@@]1([C@@H](O)c2ccon2)CC[C@@H]2CN[C@@H](CO)C[C@]2(NN)N1, C15H27N5O4**

51
C15H27N5O4
H -0.26 0.05 -2.16
C -0.51 1.77 -0.87
H -3.88 -1.41 2.01
H -1.22 -2.50 1.17
H -0.60 2.46 -1.71
H 1.85 2.45 -2.14
H -1.91 0.34 -1.70
H 0.78 -1.22 1.05
C -2.03 -2.49 -1.43
H 3.22 -0.44 -0.52
C 1.08 0.79 0.82
H -1.22 2.11 -0.10
H -3.07 0.93 0.21
C -3.03 -0.12 0.51
C 3.48 0.48 0.01
C -0.79 -2.12 -0.65
C 4.94 0.41 0.41
H 5.20 1.33 0.96
H 1.09 2.80 0.13
H -3.39 -0.72 -0.33
H -0.63 0.97 1.91
O -1.69 -0.47 0.86
N 0.61 2.49 2.47
O -0.69 -2.94 0.50
N 0.35 1.15 2.06
O 5.76 0.26 -0.73
H 5.35 0.80 -1.41
C -3.91 -3.39 -2.08
N -2.23 -2.05 -2.64
C -3.89 -0.35 1.73
N 0.61 -0.50 0.36
H -4.91 -0.05 1.54
H 0.08 -2.32 -1.27
H 2.64 -0.20 1.89
H -4.83 -3.89 -2.28
C 1.95 1.63 -1.43
H 0.59 2.50 3.48
C 0.91 1.82 -0.31
C -0.70 -0.64 -0.20
H -3.51 0.22 2.58
H 1.76 0.70 -1.97
C -3.07 -3.37 -1.01
C 2.55 0.65 1.21
O -3.43 -2.61 -3.06
H 2.83 1.54 1.77
H -0.12 3.12 2.15
H 5.11 -0.44 1.06
H 3.54 2.45 -0.48
H -3.16 -3.90 -0.08
N 3.32 1.57 -0.95
C -0.89 0.36 -1.33

Harmonic vibrations (cm^-1): 30, 42, 44, 55, 59, 92, 107, 122, 130, 151, 156, 170, 207, 209, 226, 243, 254, 268, 281, 285, 306, 313, 324, 336, 358, 376, 392, 435, 454, 462, 489, 507, 520, 535, 542, 554, 582, 606, 624, 653, 661, 705, 720, 739, 775, 793, 806, 820, 828, 836, 885, 889, 907, 911, 922, 926, 936, 947, 953, 961, 990, 1001, 1020, 1021, 1056, 1065, 1079, 1087, 1091, 1096, 1108, 1120, 1132, 1141, 1147, 1155, 1164, 1180, 1186, 1195, 1209, 1216, 1228, 1245, 1268, 1284, 1292, 1300, 1304, 1308, 1314, 1322, 1337, 1352, 1360, 1376, 1380, 1384, 1394, 1400, 1403, 1414, 1424, 1433, 1451, 1455, 1477, 1480, 1484, 1491, 1493, 1494, 1499, 1505, 1508, 1522, 1528, 1538, 1599, 1674, 2970, 3022, 3024, 3028, 3042, 3044, 3046, 3046, 3066, 3081, 3082, 3083, 3093, 3096, 3098, 3125, 3128, 3133, 3272, 3297, 3456, 3461, 3525, 3537, 3574, 3737, 3753
Zero-point energy: 1162.9 kJ/mol
Entropy at 298.15 K (vibrations below 60 cm^-1 counted as 60): 658.2 J/(mol K)
Rotational constants (GHz): 0.411, 0.148, 0.130

**CCO[C@@]1([C@@H](O)c2ccon2)CC[C@@H]2CN[C@H](CO)C[C@@]2(NN)N1, C15H27N5O4**

51
C15H27N5O4
O 0.37 -2.01 4.59
C -0.34 0.97 -1.47
C -2.25 -0.33 -0.42
C 1.96 0.15 -0.93
H -2.24 -1.34 -0.83
H -0.36 2.29 -3.16
H 0.35 -1.24 -2.71
H 0.07 2.03 1.26
H -2.10 0.10 4.30
C -1.73 -1.49 1.73
N 0.73 -2.62 -1.35
H -1.05 -3.31 1.71
H 0.16 -3.00 -0.61
H -0.21 -0.77 6.12
C -0.42 -1.05 5.10
H 0.04 1.05 2.72
O -1.46 -2.72 1.07
N 1.60 1.81 -2.69
C 2.77 -0.30 -3.33
H -2.80 -1.38 1.90
C -1.33 -0.32 0.79
C -0.58 1.65 2.05
C -1.33 -0.65 4.20
H -2.38 1.61 -1.37
H -3.26 -0.12 -0.06
H 2.10 0.90 -0.16
O 3.48 0.39 -4.35
O -1.65 0.89 1.50
H 3.38 -1.11 -2.92
H 0.04 0.63 -3.57
N -0.03 -2.25 3.28
H 1.67 -2.48 -1.00
H 1.96 2.18 -3.56
N 0.12 -1.40 -1.74
H 3.59 -0.19 -5.10
H -1.84 3.39 2.14
H -2.11 0.27 -2.47
C -1.21 2.80 2.81
H -0.15 1.80 -0.78
H 0.50 -1.22 0.86
N 0.06 -0.41 0.46
C -1.03 -1.44 3.05
H -0.44 3.45 3.22
C 0.20 1.42 -2.82
H -1.84 2.44 3.62
C 0.46 -0.21 -0.93
H 3.45 1.18 -2.03
H 1.86 -0.74 -3.75
C -1.84 0.67 -1.50
C 2.48 0.73 -2.25
H 2.56 -0.71 -0.64

Harmonic vibrations (cm^-1): 26, 40, 48, 72, 79, 90, 96, 109, 120, 142, 159, 166, 189, 200, 226, 236, 252, 259, 267, 274, 279, 285, 293, 318, 323, 354, 372, 388, 412, 444, 448, 463, 486, 502, 522, 544, 584, 605, 607, 633, 666, 699, 710, 753, 777, 789, 800, 807, 816, 838, 845, 872, 892, 908, 920, 923, 951, 960, 971, 984, 993, 1009, 1020, 1035, 1046, 1062, 1072, 1082, 1103, 1108, 1110, 1118, 1139, 1145, 1152, 1154, 1173, 1184, 1187, 1200, 1218, 1218, 1226, 1236, 1260, 1264, 1278, 1280, 1298, 1305, 1314, 1320, 1330, 1336, 1360, 1364, 1373, 1379, 1392, 1397, 1404, 1415, 1420, 1423, 1450, 1473, 1476, 1482, 1486, 1490, 1492, 1498, 1500, 1504, 1508, 1527, 1532, 1537, 1606, 1686, 2936, 3012, 3027, 3036, 3037, 3040, 3042, 3043, 3060, 3065, 3066, 3070, 3072, 3089, 3092, 3121, 3127, 3138, 3272, 3296, 3434, 3536, 3546, 3553, 3582, 3792, 3862
Zero-point energy: 1159.7 kJ/mol
Entropy at 298.15 K (vibrations below 60 cm^-1 counted as 60): 666.7 J/(mol K)
Rotational constants (GHz): 0.428, 0.154, 0.143

**CCO[C@@]1([C@@H](O)c2ccon2)CC[C@H]2CN[C@@H](CO)C[C@]2(NN)N1, C15H27N5O4**

51
C15H27N5O4
H -1.24 1.11 -0.70
O 2.40 4.33 0.63
C 0.08 -1.73 -4.17
C -3.03 -4.61 -0.50
O -3.06 -0.34 -0.90
N -0.39 0.57 -0.63
C -2.76 -3.45 -1.15
N 2.20 1.62 -1.15
H 1.25 -1.62 -0.53
H 1.03 2.58 3.95
H 1.15 -0.92 -2.48
C 0.57 -1.26 1.50
H 2.13 0.75 2.68
N 1.89 1.00 0.09
H 2.38 2.60 -0.96
H -3.28 -5.60 -0.83
C -2.51 -2.54 -0.08
C 0.77 3.09 1.99
C 0.17 -0.84 -2.94
H 0.02 -2.72 -0.01
H 0.27 -2.77 -3.90
H 0.81 -1.41 -4.91
O -2.94 -4.45 0.83
C -2.14 -1.09 -0.13
O -0.84 -1.28 -2.04
H -2.20 -0.71 0.89
H 2.59 3.99 2.67
N 0.59 2.19 3.13
H -1.00 2.52 0.94
H -2.84 -0.53 -1.82
H -0.91 -1.66 -4.61
C 0.27 0.23 1.74
H 0.00 0.20 -3.20
C 0.08 2.50 0.76
H 2.18 0.04 0.01
H 2.84 2.61 1.58
C 0.33 -1.68 0.04
C 1.05 0.82 2.89
H -0.06 -1.85 2.17
H 1.60 -1.47 1.77
H 1.39 1.56 -1.76
H -0.79 0.34 1.99
H 0.86 0.25 3.80
C -0.72 -0.84 -0.68
H 1.97 5.17 0.80
H 0.28 3.13 -0.11
C 2.23 3.49 1.77
H 0.22 4.01 2.23
C 0.47 1.05 0.46
N -2.62 -3.12 1.09
H -2.73 -3.27 -2.20

Harmonic vibrations (cm^-1): 35, 43, 47, 49, 70, 84, 101, 104, 133, 138, 150, 171, 191, 211, 234, 249, 264, 268, 277, 284, 295, 301, 332, 341, 352, 387, 405, 422, 438, 456, 478, 496, 510, 512, 521, 543, 592, 606, 612, 635, 697, 709, 746, 764, 778, 792, 812, 818, 822, 832, 852, 886, 888, 902, 909, 933, 947, 958, 964, 984, 994, 1002, 1022, 1033, 1045, 1065, 1069, 1078, 1085, 1100, 1103, 1113, 1141, 1148, 1150, 1154, 1161, 1170, 1191, 1199, 1207, 1222, 1242, 1248, 1267, 1279, 1287, 1300, 1304, 1310, 1324, 1336, 1343, 1346, 1362, 1365, 1374, 1394, 1396, 1399, 1402, 1420, 1424, 1430, 1435, 1466, 1482, 1489, 1494, 1494, 1495, 1500, 1506, 1508, 1511, 1513, 1527, 1536, 1607, 1688, 2995, 2996, 3008, 3035, 3036, 3042, 3045, 3048, 3065, 3069, 3076, 3087, 3102, 3114, 3116, 3125, 3130, 3155, 3271, 3299, 3424, 3527, 3529, 3541, 3560, 3766, 3836
Zero-point energy: 1163.9 kJ/mol
Entropy at 298.15 K (vibrations below 60 cm^-1 counted as 60): 660.7 J/(mol K)
Rotational constants (GHz): 0.437, 0.156, 0.131

**CCO[C@@]1([C@@H](O)c2cnno2)C[C@@H](C(=O)O)CC[C@H]1CO, C13H20N2O6**

41
C13H20N2O6
C 2.19 -1.82 2.58
H -2.17 -0.43 -2.00
C -0.28 -1.26 -1.36
H 2.65 -2.61 1.99
H -1.46 1.81 -0.75
C -1.58 1.57 2.33
H 1.70 -2.12 -1.22
C -1.44 0.26 2.01
H 0.60 -3.31 -2.83
H 0.35 0.96 -3.04
H 0.24 4.69 -0.46
H -1.13 -0.99 -3.30
O -0.20 3.84 -0.31
C -1.50 -0.50 0.72
O -1.95 -1.81 0.94
H 2.94 -1.41 3.26
C -0.47 1.68 -1.21
H -1.80 2.43 1.72
C -0.12 -0.52 -0.01
C 0.11 3.05 -1.37
H 1.60 -0.75 -2.33
C 1.07 -1.63 -1.97
C -1.13 -0.46 -2.34
H 2.46 -0.27 1.11
O 0.72 -1.34 0.80
C 1.66 -0.73 1.69
H 0.54 1.42 0.68
C 0.43 0.88 -0.25
H -1.29 1.52 -3.20
O 0.91 -2.45 -3.12
H -2.24 -0.02 0.09
N -1.36 1.68 3.69
H -0.79 -2.20 -1.14
H 1.18 0.05 2.29
N -1.11 0.56 4.18
H 1.39 -2.25 3.17
H -1.22 -2.28 1.36
O 0.81 3.43 -2.28
C -0.62 0.96 -2.55
H 1.42 0.80 -0.70
O -1.14 -0.41 3.12

Harmonic vibrations (cm^-1): 28, 34, 49, 53, 57, 72, 84, 95, 125, 140, 156, 201, 213, 218, 250, 259, 268, 290, 296, 297, 316, 333, 348, 391, 415, 443, 451, 497, 529, 561, 577, 613, 637, 645, 675, 687, 712, 764, 790, 806, 822, 828, 834, 849, 889, 937, 948, 969, 980, 992, 1003, 1023, 1040, 1069, 1082, 1086, 1106, 1113, 1117, 1132, 1138, 1146, 1152, 1187, 1198, 1218, 1232, 1253, 1268, 1284, 1290, 1298, 1311, 1319, 1329, 1348, 1366, 1368, 1380, 1387, 1390, 1403, 1404, 1422, 1424, 1431, 1436, 1448, 1493, 1496, 1504, 1507, 1513, 1529, 1536, 1602, 1821, 3024, 3041, 3046, 3049, 3052, 3058, 3058, 3064, 3074, 3100, 3105, 3114, 3115, 3120, 3132, 3135, 3285, 3766, 3771, 3842
Zero-point energy: 891.1 kJ/mol
Entropy at 298.15 K (vibrations below 60 cm^-1 counted as 60): 627.4 J/(mol K)
Rotational constants (GHz): 0.365, 0.280, 0.203

**CCOC1([C@@H](OC#N)c2nc(F)oc2OC(F)(F)F)CC1, C11H10F4N2O4**

31
C11H10F4N2O4
C -1.22 -2.38 -1.95
C 0.51 1.15 -0.74
H -0.83 -2.41 1.90
N -1.66 2.00 -1.66
H 1.82 -0.86 1.87
H 2.47 2.30 0.86
F -0.96 -3.54 -1.38
O -2.87 0.13 -1.76
C -1.61 -0.20 -1.31
H 0.13 3.30 0.83
N 3.74 0.23 -0.89
F -2.31 -2.50 -2.70
C 0.14 -2.15 2.33
C -2.77 1.45 -1.94
H 2.04 1.40 2.38
H -0.03 -1.74 3.32
C 1.70 1.84 1.46
O 1.33 0.10 -1.36
H -0.26 2.36 2.35
H 0.87 2.11 -1.11
C 0.32 2.43 1.44
C 0.58 1.12 0.76
H 0.73 -3.05 2.42
F -0.21 -2.05 -2.74
C 2.60 0.19 -1.10
C 0.85 -1.15 1.46
O 0.01 0.01 1.37
F -3.84 2.03 -2.39
C -0.87 0.92 -1.24
H 1.01 -1.56 0.46
O -1.41 -1.47 -0.94

Harmonic vibrations (cm^-1): 15, 23, 36, 43, 55, 76, 84, 98, 108, 129, 169, 192, 217, 221, 251, 252, 270, 280, 322, 347, 379, 403, 438, 464, 483, 510, 540, 557, 568, 621, 643, 678, 700, 718, 740, 770, 790, 820, 824, 849, 897, 922, 929, 954, 959, 1011, 1017, 1043, 1062, 1086, 1106, 1126, 1154, 1157, 1186, 1192, 1219, 1229, 1255, 1278, 1311, 1318, 1325, 1335, 1380, 1405, 1410, 1437, 1450, 1465, 1492, 1507, 1511, 1534, 1682, 1738, 2300, 3034, 3050, 3081, 3091, 3132, 3137, 3153, 3158, 3246, 3256
Zero-point energy: 564.7 kJ/mol
Entropy at 298.15 K (vibrations below 60 cm^-1 counted as 60): 609.7 J/(mol K)
Rotational constants (GHz): 0.372, 0.279, 0.216